**Molecules in contact, calculated (gas phase, best geometry found, against the relaxed molecules far apart, machine-learned potential, ±0.1 kcal/mol)**

{"pair": "N#C/C=C/S with CNC(C)=O", "energy_gained_on_contact_kcal_per_mol": 8.9, "closest_contact": "H···O 2.06 Å"}
{"pair": "SC[C@@H]1CO1 with O=c1cc[nH]c(=O)[nH]1", "energy_gained_on_contact_kcal_per_mol": 11.0, "closest_contact": "O···H 1.83 Å"}

20
N#C/C=C/S and CNC(C)=O, energy gained on contact 8.9 kcal/mol
N 1.3484 4.1736 1.3536
C 0.8844 3.1214 1.5026
C 0.3082 1.8267 1.6587
C 0.6094 1.0651 2.7238
S 0.0048 -0.5289 3.0437
H -0.3739 1.4818 0.8938
H 1.2867 1.4336 3.4831
H -0.6713 -0.6580 1.8867
C 1.2831 -1.4659 -0.4242
N 0.3171 -1.2425 -1.4815
C -0.9094 -0.7519 -1.2203
C -1.8157 -0.5391 -2.4034
O -1.2673 -0.4796 -0.0783
H 0.9163 -2.2061 0.2839
H 2.2076 -1.8223 -0.8675
H 1.4776 -0.5430 0.1188
H 0.5643 -1.4467 -2.4307
H -2.0103 0.5269 -2.5006
H -2.7635 -1.0332 -2.2072
H -1.3966 -0.9120 -3.3349

23
SC[C@@H]1CO1 and O=c1cc[nH]c(=O)[nH]1, energy gained on contact 11.0 kcal/mol
S -0.4957 3.9278 -1.7107
C -0.6454 2.1305 -1.5320
C -1.9661 1.7592 -0.9294
C -2.0899 1.5202 0.5044
O -2.0769 0.4134 -0.4278
H -0.4131 4.1949 -0.4025
H 0.1729 1.7426 -0.9295
H -0.5638 1.7326 -2.5431
H -2.8445 2.0873 -1.4719
H -3.0430 1.6697 0.9915
H -1.1992 1.5851 1.1170
O 3.4198 -3.1869 1.4555
C 2.4146 -2.6460 1.0467
C 1.3112 -3.2932 0.3575
C 0.2549 -2.5593 -0.0350
N 0.1751 -1.2098 0.1881
C 1.1592 -0.5046 0.8326
O 1.0884 0.6938 1.0400
N 2.2336 -1.2685 1.2221
H 1.3683 -4.3530 0.1806
H -0.5930 -2.9878 -0.5471
H -0.6409 -0.6727 -0.1042
H 2.9738 -0.7752 1.6972